Calculated effects of one substituent (isolated molecules, 298.15 K, ±0.5 kcal/mol)

**Bond dissociation enthalpy**

{"substituent": "aminomethyl", "molecule": "NCCNC(=O)OCS", "product": "NCCN[C]=O + [O]CS", "bond_dissociation_enthalpy_kcal_per_mol": 98.9}
{"substituent": "H", "molecule": "CNC(=O)OCS", "product": "CN[C]=O + [O]CS", "bond_dissociation_enthalpy_kcal_per_mol": 99.2}
{"substituent": "tert-butyl", "molecule": "CC(C)(C)CNC(=O)OCS", "product": "CC(C)(C)CN[C]=O + [O]CS", "bond_dissociation_enthalpy_kcal_per_mol": 99.3}
{"substituent": "methyl", "molecule": "CCNC(=O)OCS", "product": "CCN[C]=O + [O]CS", "bond_dissociation_enthalpy_kcal_per_mol": 99.3}
{"substituent": "methylthio", "molecule": "CSCNC(=O)OCS", "product": "CSCN[C]=O + [O]CS", "bond_dissociation_enthalpy_kcal_per_mol": 99.6}

{"substituent": "tert-butyl", "molecule": "COC(=O)c1cccc(C(=O)NCC(C)(C)C)c1", "product": "COC(=O)c1cccc(C(=O)[N]CC(C)(C)C)c1 + [H]", "bond_dissociation_enthalpy_kcal_per_mol": 106.3}
{"substituent": "bromo", "molecule": "COC(=O)c1cccc(C(=O)NCBr)c1", "product": "COC(=O)c1cccc(C(=O)[N]CBr)c1 + [H]", "bond_dissociation_enthalpy_kcal_per_mol": 107.4}
{"substituent": "ethynyl", "molecule": "C#CCNC(=O)c1cccc(C(=O)OC)c1", "product": "C#CC[N]C(=O)c1cccc(C(=O)OC)c1 + [H]", "bond_dissociation_enthalpy_kcal_per_mol": 107.6}
{"substituent": "trifluoromethyl", "molecule": "COC(=O)c1cccc(C(=O)NCC(F)(F)F)c1", "product": "COC(=O)c1cccc(C(=O)[N]CC(F)(F)F)c1 + [H]", "bond_dissociation_enthalpy_kcal_per_mol": 108.0}
{"substituent": "formyl", "molecule": "COC(=O)c1cccc(C(=O)NCC=O)c1", "product": "COC(=O)c1cccc(C(=O)[N]CC=O)c1 + [H]", "bond_dissociation_enthalpy_kcal_per_mol": 109.0}

**Deprotonation enthalpy**

{"substituent": "carboxy", "molecule": "N#CC(C[N+](=O)[O-])C(=O)O", "product": "N#CC([CH-][N+](=O)[O-])C(=O)O", "deprotonation_enthalpy_kcal_per_mol": 321.3}
{"substituent": "hydroxy", "molecule": "N#CC(O)C[N+](=O)[O-]", "product": "N#CC(O)[CH-][N+](=O)[O-]", "deprotonation_enthalpy_kcal_per_mol": 333.3}
{"substituent": "acetoxy", "molecule": "CC(=O)OC(C#N)C[N+](=O)[O-]", "product": "CC(=O)OC(C#N)[CH-][N+](=O)[O-]", "deprotonation_enthalpy_kcal_per_mol": 334.9}
{"substituent": "dimethylamino", "molecule": "CN(C)C(C#N)C[N+](=O)[O-]", "product": "CN(C)C(C#N)[CH-][N+](=O)[O-]", "deprotonation_enthalpy_kcal_per_mol": 341.1}
{"substituent": "methyl", "molecule": "CC(C#N)C[N+](=O)[O-]", "product": "CC(C#N)[CH-][N+](=O)[O-]", "deprotonation_enthalpy_kcal_per_mol": 342.4}